## Effects of one substituent, computed (gas phase, 298.15 K, machine-learned potential, ±0.5 kcal/mol)

### Bond dissociation enthalpy

substituent: molecule, product, bond dissociation enthalpy (kcal/mol)
methoxy: COCC(C)CF, [CH2]OC + C[CH]CF, 86.4
acetoxy: CC(=O)OCC(C)CF, [CH2]OC(C)=O + C[CH]CF, 89.0
chloro: CC(CF)CCl, C[CH]CF + [CH2]Cl, 88.2
carbamoyl: CC(CF)CC(N)=O, C[CH]CF + [CH2]C(N)=O, 86.5
vinyl: C=CCC(C)CF, [CH2]C=C + C[CH]CF, 74.2
formyl: CC(CF)CC=O, C[CH]CF + [CH2]C=O, 82.4
methyl: CCC(C)CF, [CH2]C + C[CH]CF, 87.7
methoxycarbonyl: COC(=O)CC(C)CF, [CH2]C(=O)OC + C[CH]CF, 85.8

### Deprotonation enthalpy

substituent: molecule, product, deprotonation enthalpy (kcal/mol)
cyclopropyl: CC(CC(N)=O)C1CC1, CC([CH-]C(N)=O)C1CC1, 372.5
carboxy: CC(CC(N)=O)C(=O)O, CC([CH-]C(N)=O)C(=O)O, 351.3
dimethoxyphosphoryl: COP(=O)(OC)C(C)CC(N)=O, COP(=O)(OC)C(C)[CH-]C(N)=O, 364.3
nitro: CC(CC(N)=O)[N+](=O)[O-], CC([CH-]C(N)=O)[N+](=O)[O-], 357.8
methoxycarbonyl: COC(=O)C(C)CC(N)=O, COC(=O)C(C)[CH-]C(N)=O, 369.1
dimethylamino: CC(CC(N)=O)N(C)C, CC([CH-]C(N)=O)N(C)C, 370.8
acetyl: CC(=O)C(C)CC(N)=O, CC(=O)C(C)[CH-]C(N)=O, 366.9
nitroamino: CC(CC(N)=O)N[N+](=O)[O-], CC([CH-]C(N)=O)N[N+](=O)[O-], 355.3

### Hydrogenation of the C=O bond with [H][H]

substituent: molecule, product, reaction enthalpy (kcal/mol)
carbamoyl: NC(=O)c1cccc(C(=O)CBr)c1, NC(=O)c1cccc(C(O)CBr)c1, -16.6
cyclopropyl: O=C(CBr)c1cccc(C2CC2)c1, OC(CBr)c1cccc(C2CC2)c1, -17.1
bromo: O=C(CBr)c1cccc(Br)c1, OC(CBr)c1cccc(Br)c1, -17.0
hydroxymethyl: O=C(CBr)c1cccc(CO)c1, OCc1cccc(C(O)CBr)c1, -16.4
methylsulfonyl: CS(=O)(=O)c1cccc(C(=O)CBr)c1, CS(=O)(=O)c1cccc(C(O)CBr)c1, -17.0
aminomethyl: NCc1cccc(C(=O)CBr)c1, NCc1cccc(C(O)CBr)c1, -16.1
acetamido: CC(=O)Nc1cccc(C(=O)CBr)c1, CC(=O)Nc1cccc(C(O)CBr)c1, -16.5
ethyl: CCc1cccc(C(=O)CBr)c1, CCc1cccc(C(O)CBr)c1, -16.3